Conformers (calculated, gas phase, atoms numbered as in the SMILES, hydrogens last, ±0.1 kcal/mol):

CO[C@@H]1C[C@H](C(N)=O)OC1=O

conformer: shape | energy above the lowest (kcal/mol)
1: C1-O2-C3-C4 -175°; C4-C5-C6-N7 -128°; C5-C6-N7-H19 6° | 0.00
2: C1-O2-C3-C4 -167°; C4-C5-C6-N7 -112°; C5-C6-N7-H19 -6° | 0.04
3: C1-O2-C3-C4 -72°; C4-C5-C6-N7 -135°; C5-C6-N7-H19 176° | 1.11
4: C1-O2-C3-C4 -74°; C4-C5-C6-N7 -113°; C5-C6-N7-H19 -5° | 1.68

N#Cc1coc(CCO)c1

1: O5-C6-C7-C8 74°; C6-C7-C8-O9 65°; C7-C8-O9-H16 -61° | 0.00
2: O5-C6-C7-C8 59°; C6-C7-C8-O9 -73°; C7-C8-O9-H16 56° | 0.45
3: O5-C6-C7-C8 65°; C6-C7-C8-O9 65°; C7-C8-O9-H16 -173° | 0.73
4: O5-C6-C7-C8 68°; C6-C7-C8-O9 -180°; C7-C8-O9-H16 179° | 0.78
5: O5-C6-C7-C8 70°; C6-C7-C8-O9 -177°; C7-C8-O9-H16 -70° | 1.18

CC(C)(C)c1cc(C(=O)O)c(CO)o1

1: C1-C2-C5-C6 0°; C6-C7-C8-O9 -177°; C7-C8-O10-H25 -180°; C7-C11-C12-O13 -54°; C11-C12-O13-H28 64°; hydrogen bond O13-H···O9 1.95 Å | 0.00
2: C1-C2-C5-C6 119°; C6-C7-C8-O9 -6°; C7-C8-O10-H25 179°; C7-C11-C12-O13 68°; C11-C12-O13-H28 -67° | 1.95
3: C1-C2-C5-C6 3°; C6-C7-C8-O9 -176°; C7-C8-O10-H25 180°; C7-C11-C12-O13 124°; C11-C12-O13-H28 59° | 2.92
4: C1-C2-C5-C6 2°; C6-C7-C8-O9 1°; C7-C8-O10-H25 -179°; C7-C11-C12-O13 120°; C11-C12-O13-H28 58° | 3.25

O=C(Cc1cccc(CC2(O)CCCCC2)c1)C1CCCCC1

1: O1-C2-C3-C4 118°; C2-C3-C4-C5 -73°; C7-C8-C9-C10 82°; C8-C9-C10-O11 -65°; C9-C10-O11-H31 176°; C9 on C10 equatorial; O11 on C10 axial; C2 on C18 equatorial | 0.00
2: O1-C2-C3-C4 112°; C2-C3-C4-C5 -61°; C7-C8-C9-C10 -80°; C8-C9-C10-O11 63°; C9-C10-O11-H31 69°; C9 on C10 equatorial; O11 on C10 axial; C2 on C18 equatorial | 1.29
3: O1-C2-C3-C4 108°; C2-C3-C4-C5 123°; C7-C8-C9-C10 104°; C8-C9-C10-O11 67°; C9-C10-O11-H31 -172°; C9 on C10 equatorial; O11 on C10 axial; C2 on C18 equatorial | 2.23
4: O1-C2-C3-C4 2°; C2-C3-C4-C5 -111°; C7-C8-C9-C10 -91°; C8-C9-C10-O11 177°; C9-C10-O11-H31 60°; C9 on C10 equatorial; O11 on C10 axial; C2 on C18 equatorial | 3.14
5: O1-C2-C3-C4 10°; C2-C3-C4-C5 -97°; C7-C8-C9-C10 -103°; C8-C9-C10-O11 -66°; C9-C10-O11-H31 175°; C9 on C10 equatorial; O11 on C10 axial; C2 on C18 equatorial | 3.34

CC(=O)[C@@H]1CCNCN1CO[C@@H]1C[C@@H]1CO

1: C1-C2-C4-C5 -169°; C8-N9-C10-O11 -63°; N9-C10-O11-C12 -173°; C10-O11-C12-C13 -82°; C13-C14-C15-O16 85°; C2 on C4 equatorial; C10 on N9 axial | 0.00
2: C1-C2-C4-C5 -171°; C8-N9-C10-O11 -60°; N9-C10-O11-C12 175°; C10-O11-C12-C13 158°; C13-C14-C15-O16 71°; C2 on C4 equatorial; C10 on N9 axial | 0.15
3: C1-C2-C4-C5 60°; C8-N9-C10-O11 -69°; N9-C10-O11-C12 179°; C10-O11-C12-C13 163°; C13-C14-C15-O16 -149°; hydrogen bond O16-H···O3 2.08 Å | 2.10
4: C1-C2-C4-C5 172°; C8-N9-C10-O11 95°; N9-C10-O11-C12 -176°; C10-O11-C12-C13 -81°; C13-C14-C15-O16 74°; C2 on C4 equatorial; C10 on N9 axial | 2.73

CC(=O)[C@@H]1CCNCN1CO[C@@H]1C[C@H]1CO

1: C1-C2-C4-C5 55°; C8-N9-C10-O11 -152°; N9-C10-O11-C12 54°; C10-O11-C12-C13 119°; C13-C14-C15-O16 139°; C2 on C4 equatorial; C10 on N9 equatorial; hydrogen bond O16-H···N9 2.13 Å | 0.00
2: C1-C2-C4-C5 -105°; C8-N9-C10-O11 -86°; N9-C10-O11-C12 76°; C10-O11-C12-C13 145°; C13-C14-C15-O16 153°; C2 on C4 axial; C10 on N9 equatorial | 0.62
3: C1-C2-C4-C5 60°; C8-N9-C10-O11 -137°; N9-C10-O11-C12 51°; C10-O11-C12-C13 131°; C13-C14-C15-O16 153°; C2 on C4 equatorial; C10 on N9 equatorial | 1.19
4: C1-C2-C4-C5 -161°; C8-N9-C10-O11 153°; N9-C10-O11-C12 152°; C10-O11-C12-C13 149°; C13-C14-C15-O16 154°; C2 on C4 equatorial; C10 on N9 axial | 2.19
5: C1-C2-C4-C5 -121°; C8-N9-C10-O11 -69°; N9-C10-O11-C12 179°; C10-O11-C12-C13 -84°; C13-C14-C15-O16 36°; C2 on C4 axial; C10 on N9 equatorial | 2.41